Calculated reaction energies (gas phase, 298.15 K, ±0.6 kcal/mol):

reaction,ΔH (kcal/mol)
O=C1CC(O)C(=O)O1 + ClCl = O=C1OC(=O)C(Cl)C1O + Cl,-22.9
O=C1CC(O)C(=O)O1 + ClCl = O=C1CC(O)(Cl)C(=O)O1 + Cl,-30.2
O=C1CC(O)C(=O)O1 = O=C1CC(=O)C(=O)O1 + [H][H],23.8
O=C1CC(O)C(=O)O1 = O=C1C=CC(=O)O1 + O,7.8
O=C1CC(OC(F)(F)F)C(=O)O1 + ClCl = O=C1CC(Cl)(OC(F)(F)F)C(=O)O1 + Cl,-23.7
O=C1CC(OC(F)(F)F)C(=O)O1 + ClCl = O=C1OC(=O)C(OC(F)(F)F)C1Cl + Cl,-22.2